Distorted molecules: calculated positions (Å) and forces (eV/Å, ±0.009); atoms in the order of the SMILES, hydrogens last

**CP(C)[C@](N)(O)CC(=O)O**

Energy above the relaxed shape: 1.687 eV

{"atoms": ["C", "P", "C", "C", "N", "O", "C", "C", "O", "O", "H", "H", "H", "H", "H", "H", "H", "H", "H", "H", "H", "H"],
 "positions": [[-0.879, -2.179, 0.798], [-0.678, -1.513, -0.777], [-2.189, -0.539, -0.805], [0.624, -0.231, -0.486], [0.758, 0.354, -1.803], [1.805, -0.981, -0.016], [0.241, 0.875, 0.509], [1.406, 1.764, 0.725], [2.506, 1.669, 0.298], [0.968, 2.771, 1.489], [-1.72, -2.967, 0.831], [0.02, -2.648, 1.261], [-1.199, -1.515, 1.717], [-2.057, 0.271, -1.691], [-3.141, -1.048, -1.034], [-2.387, 0.092, 0.019], [1.056, -0.405, -2.501], [1.561, 0.981, -1.729], [2.404, -0.411, 0.115], [-0.608, 1.432, 0.122], [-0.059, 0.47, 1.458], [1.782, 3.404, 1.567]],
 "forces": [[-1.31, -1.784, 5.408], [0.132, -0.127, -1.433], [-0.624, 2.524, -3.444], [-0.033, -0.697, 0.046], [1.555, -0.887, -0.886], [-8.435, -6.087, -1.93], [0.366, -1.366, -1.199], [-2.317, 0.725, 0.76], [1.718, -0.077, -0.528], [2.808, 2.378, 0.461], [1.318, 0.946, -0.36], [-0.428, -0.011, -0.901], [0.37, -0.449, -1.959], [-0.304, -1.891, 1.675], [0.734, -0.27, 0.016], [0.019, 0.388, 1.335], [-0.641, 1.389, 1.451], [-0.186, 0.078, -0.449], [7.245, 6.747, 1.514], [0.161, 0.216, -0.033], [-0.04, -0.295, 0.45], [-2.104, -1.45, 0.006]]}

Bond to hydrogen, length, relaxed length, force on H away from its neighbour:
C1–H11 1.153 1.091 -1.618
C1–H12 1.115 1.087 -0.715
C1–H13 1.178 1.091 -1.882
C3–H14 1.208 1.089 -2.530
C3–H15 1.104 1.090 -0.512
C3–H16 1.057 1.090 1.269
N5–H17 1.073 1.012 -2.104
N5–H18 1.021 1.013 -0.131
O6–H19 0.837 0.965 10.014
C7–H20 1.087 1.088 -0.003
C7–H21 1.075 1.091 0.520
O10–H22 1.034 0.966 -2.543

**C=C[C@H](O/C=C\C(F)(F)F)OC(F)(F)F**

Energy above the relaxed shape: 0.521 eV

{"atoms": ["C", "C", "C", "O", "C", "C", "C", "F", "F", "F", "O", "C", "F", "F", "F", "H", "H", "H", "H", "H", "H"],
 "positions": [[1.919, -1.714, -1.568], [1.598, -0.505, -1.312], [0.208, -0.006, -1.171], [-0.017, 0.738, 0.012], [0.235, 0.138, 1.166], [0.091, 0.637, 2.361], [-0.37, 2.0, 2.683], [-1.588, 1.974, 3.313], [-0.488, 2.776, 1.631], [0.466, 2.618, 3.528], [-0.655, -1.096, -1.209], [-1.928, -0.92, -1.684], [-1.885, -0.427, -2.92], [-2.576, -1.995, -1.634], [-2.545, 0.037, -0.958], [2.972, -1.979, -1.663], [1.225, -2.508, -1.751], [2.37, 0.346, -1.162], [-0.053, 0.678, -1.94], [0.591, -0.931, 1.049], [0.346, 0.024, 3.27]],
 "forces": [[1.928, -3.005, -0.859], [0.52, 4.727, 1.136], [-0.42, -0.004, 0.579], [-0.042, 1.072, -0.702], [1.033, -3.278, -1.135], [0.181, 0.004, 2.797], [-0.702, 0.034, 0.695], [0.689, 0.002, -0.353], [-0.215, 0.424, -0.569], [0.093, -0.069, 0.209], [-0.902, -1.564, -0.14], [1.991, 3.698, 0.744], [-0.161, -0.355, -0.563], [-1.044, -2.107, 0.014], [-0.23, -0.492, -0.044], [-0.259, 0.029, 0.031], [-0.398, -0.102, 0.091], [-1.242, -1.673, -0.261], [-0.081, 0.679, -0.705], [-0.401, 1.331, 0.341], [-0.336, 0.646, -1.305]]}

Bond to hydrogen, length, relaxed length, force on H away from its neighbour:
C1–H16 1.090 1.080 -0.260
C1–H17 1.070 1.079 0.318
C2–H18 1.159 1.083 -2.090
C3–H19 1.062 1.088 0.968
C5–H20 1.133 1.081 -1.417
C6–H21 1.126 1.078 -1.482

**C#CC/N=C\C=C\C=O**

Energy above the relaxed shape: 1.674 eV

{"atoms": ["C", "C", "C", "N", "C", "C", "C", "C", "O", "H", "H", "H", "H", "H", "H", "H"],
 "positions": [[2.485, 1.639, -0.372], [1.883, 0.914, -1.172], [0.96, 0.035, -1.933], [-0.379, 0.506, -2.055], [-1.126, 0.364, -0.876], [-0.581, -0.308, 0.404], [-1.541, -0.497, 1.316], [-1.063, -1.115, 2.636], [-1.776, -1.289, 3.516], [3.077, 2.218, 0.134], [1.371, 0.116, -2.999], [1.146, -0.983, -1.733], [-2.187, 0.572, -0.962], [0.36, -0.599, 0.437], [-2.592, -0.286, 1.198], [-0.032, -1.349, 2.678]],
 "forces": [[-3.926, -4.401, -4.45], [0.399, 1.069, 2.162], [2.802, 1.984, -2.976], [-4.08, -0.347, 4.955], [4.139, -1.127, -3.277], [-6.566, 2.909, -3.013], [1.87, -1.277, 1.835], [0.832, 1.784, -5.415], [-3.609, -1.086, 4.946], [2.843, 2.883, 2.56], [-0.427, -0.171, 1.159], [-0.352, -1.298, 0.864], [0.166, 0.276, 0.202], [4.166, -1.117, 0.569], [0.034, 0.259, -0.043], [1.71, -0.339, -0.08]]}

Bond to hydrogen, length, relaxed length, force on H away from its neighbour:
C1–H10 0.970 1.061 4.789
C3–H11 1.145 1.087 -1.244
C3–H12 1.054 1.094 1.355
C5–H13 1.085 1.087 -0.125
C6–H14 0.986 1.083 4.327
C7–H15 1.078 1.083 0.022
C8–H16 1.058 1.103 1.738

**C[Si](C)(C)[C@H](Cl)CC=O**

Energy above the relaxed shape: 5.612 eV

{"atoms": ["C", "Si", "C", "C", "C", "Cl", "C", "C", "O", "H", "H", "H", "H", "H", "H", "H", "H", "H", "H", "H", "H", "H"],
 "positions": [[0.721, -1.456, 1.571], [-0.294, 0.085, 1.021], [-2.023, 0.22, 1.617], [0.867, 1.6, 1.239], [-0.375, -0.095, -1.069], [-1.571, -1.522, -1.415], [0.756, -0.418, -1.75], [0.834, -0.09, -3.313], [-0.172, 0.572, -3.747], [1.569, -1.5, 1.173], [0.618, -1.25, 2.625], [-0.075, -2.487, 1.298], [-2.624, -0.808, 1.378], [-2.455, 1.044, 1.118], [-1.8, 0.241, 2.691], [0.717, 1.747, 2.202], [1.629, 1.523, 0.855], [0.379, 2.459, 0.792], [-1.079, 0.767, -1.504], [1.24, -1.267, -1.52], [1.565, 0.407, -1.332], [1.628, -0.472, -3.894]],
 "forces": [[-11.356, -1.034, 2.021], [2.018, -1.051, -4.405], [0.173, -3.815, 0.152], [-15.521, 0.405, 2.334], [-7.362, 1.671, 3.36], [0.093, 0.149, 0.305], [6.023, 5.097, -3.769], [-6.316, 2.09, 2.049], [4.206, -2.21, 0.506], [7.064, -0.613, -2.902], [0.823, -0.735, 0.696], [2.709, 3.05, 0.827], [1.507, 2.596, 0.512], [-0.825, 0.993, 0.179], [-1.087, 0.612, 0.09], [0.726, 0.949, 4.78], [14.268, -1.761, -6.041], [-0.315, 0.188, -0.308], [2.155, -1.539, 0.743], [1.287, -3.322, 0.785], [-1.275, -1.53, -0.98], [1.005, -0.186, -0.932]]}

Bond to hydrogen, length, relaxed length, force on H away from its neighbour:
C1–H10 0.938 1.091 7.648
C1–H11 1.079 1.090 0.461
C1–H12 1.331 1.090 -4.153
C3–H13 1.215 1.090 -3.044
C3–H14 1.056 1.090 1.028
C3–H15 1.097 1.092 -0.121
C4–H16 0.986 1.092 4.701
C4–H17 0.857 1.090 15.556
C4–H18 1.084 1.091 0.418
C5–H19 1.195 1.090 -2.650
C7–H20 1.004 1.092 3.610
C7–H21 1.229 1.097 -2.200
C8–H22 1.055 1.105 1.336

**CS[C@](O)(C#N)CCCO**

Energy above the relaxed shape: 1.269 eV

{"atoms": ["C", "S", "C", "O", "C", "N", "C", "C", "C", "O", "H", "H", "H", "H", "H", "H", "H", "H", "H", "H", "H"],
 "positions": [[-3.245, -0.872, 0.067], [-1.691, -1.832, 0.141], [-0.55, -0.455, 0.166], [-0.796, 0.378, 1.244], [-0.756, 0.333, -1.078], [-0.943, 1.045, -2.014], [0.883, -1.055, 0.14], [2.018, -0.205, 0.437], [2.165, 1.142, -0.275], [1.143, 2.018, 0.226], [-3.34, -0.33, -0.968], [-4.076, -1.715, 0.09], [-3.387, -0.248, 0.903], [-0.178, 1.037, 1.168], [1.034, -1.527, -0.969], [0.929, -1.969, 0.764], [2.007, 0.085, 1.607], [2.984, -0.805, 0.366], [3.099, 1.537, -0.137], [2.0, 0.953, -1.325], [0.824, 2.553, -0.421]],
 "forces": [[-1.533, -2.296, -2.959], [-0.753, 0.32, 0.175], [0.822, -0.127, -0.624], [-2.491, -2.759, 0.801], [-0.602, 2.093, -2.681], [0.546, -2.072, 2.55], [-1.137, -3.115, -3.185], [2.923, 1.879, 3.735], [-2.873, -1.737, -0.374], [1.758, -2.399, 3.061], [0.216, -0.863, 2.117], [1.616, 1.76, -0.077], [0.064, 0.831, 0.85], [2.492, 3.036, -0.101], [-0.483, 1.168, 2.284], [-0.284, 0.621, -0.011], [-0.076, -0.634, -2.323], [-1.192, 0.762, -0.196], [2.283, 1.07, 0.51], [-0.008, 0.219, -0.564], [-1.288, 2.244, -2.991]]}

Bond to hydrogen, length, relaxed length, force on H away from its neighbour:
C1–H11 1.172 1.087 -2.286
C1–H12 1.184 1.087 -2.389
C1–H13 1.053 1.086 1.159
O4–H14 0.907 0.972 3.914
C7–H15 1.215 1.092 -2.599
C7–H16 1.108 1.091 -0.530
C8–H17 1.205 1.092 -2.407
C8–H18 1.139 1.091 -1.400
C9–H19 1.023 1.091 2.565
C9–H20 1.080 1.092 0.511
O10–H21 0.898 0.960 3.949

**C=Cc1cc(NC(C)=O)[nH]n1**

Energy above the relaxed shape: 2.878 eV

{"atoms": ["C", "C", "C", "C", "C", "N", "C", "C", "O", "N", "N", "H", "H", "H", "H", "H", "H", "H", "H", "H"],
 "positions": [[-2.936, 0.814, -2.868], [-2.098, -0.142, -2.817], [-1.071, -0.368, -1.701], [-0.759, 0.467, -0.562], [0.124, -0.158, 0.069], [0.744, 0.315, 1.402], [1.695, -0.363, 1.92], [2.32, 0.229, 3.196], [2.352, -1.292, 1.376], [0.648, -1.124, -0.524], [-0.101, -1.353, -1.823], [-3.092, 1.526, -2.088], [-3.49, 0.862, -3.738], [-1.966, -1.069, -3.521], [-1.253, 1.443, -0.241], [0.424, 1.107, 1.93], [1.72, 1.022, 3.566], [2.24, -0.54, 4.054], [3.351, 0.523, 2.986], [1.354, -1.838, -0.418]],
 "forces": [[-1.461, 1.823, 0.261], [5.004, -5.678, 1.257], [1.404, 0.131, -1.096], [-7.561, 4.523, -3.578], [5.542, 2.202, 9.035], [-3.683, -0.067, -3.924], [6.26, -2.359, 1.376], [-0.903, -2.07, 1.024], [-1.805, 0.998, 0.782], [0.309, -5.854, -6.668], [-1.133, 2.199, 3.139], [0.162, 0.428, 0.238], [-1.537, 0.432, -1.39], [-0.637, 2.289, 0.716], [0.621, -1.759, -0.551], [-0.567, 0.034, -0.49], [-0.247, 1.192, 0.251], [0.581, 0.933, -1.556], [-0.313, -0.161, 0.179], [-0.033, 0.763, 0.999]]}

Bond to hydrogen, length, relaxed length, force on H away from its neighbour:
C1–H12 1.068 1.082 0.436
C1–H13 1.033 1.078 2.016
C2–H14 1.171 1.082 -2.313
C4–H15 1.140 1.074 -1.930
N6–H16 1.004 1.004 -0.050
C8–H17 1.061 1.088 1.118
C8–H18 1.155 1.086 -1.817
C8–H19 1.092 1.087 -0.373
N10–H20 1.010 1.005 -0.458

**C=CCCSC[Si](C)(C)C**

Energy above the relaxed shape: 5.274 eV

{"atoms": ["C", "C", "C", "C", "S", "C", "Si", "C", "C", "C", "H", "H", "H", "H", "H", "H", "H", "H", "H", "H", "H", "H", "H", "H", "H", "H", "H", "H"],
 "positions": [[-2.885, 0.222, 3.662], [-1.673, 0.596, 3.808], [-0.892, 1.018, 2.559], [0.171, -0.219, 2.359], [1.217, 0.181, 0.902], [-0.078, -0.376, -0.361], [0.762, -0.22, -2.089], [1.588, 1.49, -2.426], [2.323, -1.559, -2.081], [-0.37, -0.555, -3.428], [-3.555, 0.236, 4.861], [-3.605, 0.484, 2.96], [-1.173, 0.67, 4.811], [-1.448, 0.995, 1.813], [-0.328, 1.948, 2.532], [0.846, -0.365, 3.232], [-0.274, -1.301, 2.303], [-0.838, 0.514, -0.416], [-0.268, -1.309, -0.336], [2.139, 1.555, -3.44], [0.836, 2.216, -2.298], [2.345, 1.684, -1.497], [1.765, -2.543, -1.873], [2.992, -1.376, -1.471], [2.696, -1.531, -3.163], [-1.163, 0.194, -3.222], [-0.947, -1.532, -3.297], [-0.018, -0.532, -4.369]],
 "forces": [[-5.257, 0.124, 6.353], [4.028, 2.338, -0.243], [6.058, -3.052, 6.998], [-0.223, -0.102, 0.367], [-1.485, -1.451, -0.419], [2.628, 9.811, -1.596], [4.353, -0.514, 1.062], [2.427, -1.277, 1.5], [-9.127, -1.532, -7.308], [-3.904, -1.566, 3.087], [1.959, -0.768, -3.598], [-0.509, -0.236, -1.877], [-0.471, -0.384, -1.225], [-5.197, -0.176, -6.651], [0.028, -0.08, 0.67], [-0.304, 0.743, -0.424], [0.237, 2.228, -0.422], [0.594, -2.421, 0.498], [-2.233, -6.36, 1.025], [-0.951, -0.047, 1.751], [-0.795, 1.276, -0.293], [-1.495, -0.444, -2.376], [1.223, 1.14, -0.375], [6.455, 1.732, 6.007], [-0.392, -0.327, 1.512], [0.253, -0.087, -0.734], [0.898, 1.017, -0.122], [1.204, 0.414, -3.164]]}

Bond to hydrogen, length, relaxed length, force on H away from its neighbour:
C1–H11 1.374 1.080 -4.104
C1–H12 1.039 1.084 1.561
C2–H13 1.123 1.086 -1.329
C3–H14 0.931 1.091 8.440
C3–H15 1.088 1.092 -0.070
C4–H16 1.113 1.091 -0.614
C4–H17 1.171 1.092 -2.128
C6–H18 1.172 1.092 -2.248
C6–H19 0.952 1.093 6.702
C8–H20 1.156 1.091 -1.992
C8–H21 1.053 1.091 1.412
C8–H22 1.214 1.091 -2.821
C9–H23 1.150 1.090 -1.636
C9–H24 0.924 1.091 8.986
C9–H25 1.145 1.091 -1.565
C10–H26 1.110 1.092 -0.376
C10–H27 1.142 1.091 -1.338
C10–H28 1.005 1.090 3.394

**CC[C@H](Cl)CC1CC1**

Energy above the relaxed shape: 4.658 eV

{"atoms": ["C", "C", "C", "Cl", "C", "C", "C", "C", "H", "H", "H", "H", "H", "H", "H", "H", "H", "H", "H", "H", "H"],
 "positions": [[-0.651, -0.926, 3.053], [0.216, -0.867, 1.763], [-0.369, -0.566, 0.485], [-1.436, -1.907, 0.183], [0.82, -0.259, -0.676], [-0.016, 0.421, -1.859], [-0.537, 2.023, -1.891], [0.727, 1.409, -2.656], [-0.014, -1.363, 3.937], [-1.341, -0.372, 3.139], [-1.136, -1.952, 2.824], [1.068, -0.101, 2.129], [1.012, -1.669, 1.715], [-1.003, 0.275, 0.836], [1.306, -1.155, -0.691], [1.25, 0.732, -0.232], [-0.663, -0.254, -2.351], [-1.455, 2.177, -2.422], [-0.385, 2.434, -0.931], [1.741, 1.542, -2.505], [0.681, 1.35, -3.762]],
 "forces": [[9.651, -13.211, -2.083], [5.902, 1.212, 4.617], [0.942, 1.893, -0.289], [-0.764, -0.787, -1.247], [-6.547, 6.273, 2.556], [1.189, 0.078, 0.382], [3.115, -3.932, -0.25], [-2.89, 0.188, -2.115], [-1.169, 2.024, -1.298], [-8.718, 8.263, 1.713], [-0.154, 1.359, 0.609], [-1.817, -0.361, -1.534], [-1.528, -0.26, 0.092], [0.061, 0.132, -1.758], [1.855, -1.893, -0.977], [0.4, -2.407, -0.38], [-0.597, -0.458, -0.609], [-0.008, 0.013, -0.141], [0.122, 0.868, 0.589], [1.682, 0.908, 1.455], [-0.73, 0.101, 0.671]]}

Bond to hydrogen, length, relaxed length, force on H away from its neighbour:
C1–H9 1.174 1.088 -2.365
C1–H10 0.889 1.091 12.081
C1–H11 1.158 1.088 -1.260
C2–H12 1.203 1.094 -1.984
C2–H13 1.131 1.091 -0.895
C3–H14 1.110 1.090 -0.491
C5–H15 1.019 1.092 2.563
C5–H16 1.168 1.096 -2.040
C6–H17 1.057 1.081 0.942
C7–H18 1.072 1.078 0.079
C7–H19 1.055 1.081 0.891
C8–H20 1.034 1.080 1.979
C8–H21 1.109 1.078 -0.645